**Proton affinities of CNc1cc(Cl)c(S(C)(=O)=O)c(N)c1NC (computed, isolated molecules, 298.15 K, from a machine-learned potential, ±0.6 kcal/mol)**

| ion formed | atom | proton affinity (kcal/mol) |
| --- | --- | --- |
| CNc1cc(Cl)c(S(C)(=O)=O)c([NH3+])c1NC | N | 221.3 |
| CNc1c([NH2+]C)cc(Cl)c(S(C)(=O)=O)c1N | N | 217.9 |
| CNc1cc(Cl)c(S(C)(=O)=O)c(N)c1[NH2+]C | N | 217.7 |